# Heats of reaction (calculated, gas phase, 298.15 K, machine-learned potential, ±0.4 kcal/mol)

reaction	type	reaction enthalpy (kcal/mol)	ΔG (kcal/mol)
N#CC1=CC1 + [H][H] → N#CC1CC1	hydrogenation of the C=C bond	-55.9	-46.6
N#CC1=CC1 + Br → N#CC1CC1Br	addition of hydrogen bromide to the C=C bond	-39.4	-28.3